Bond dissociation enthalpy by substituent, calculated (gas phase, 298.15 K, from a machine-learned potential, ±2 kJ/mol):

substituent: molecule, product, bond dissociation enthalpy (kJ/mol)
H: C=CCCC(=O)OCC=C, [CH]=CCOC(=O)CCC=C + [H], 465.6
ethyl: C=CCCC(=O)OC(C=C)CC, [CH]=CC(CC)OC(=O)CCC=C + [H], 466.4
2-furyl: C=CCCC(=O)OC(C=C)c1ccco1, [CH]=CC(OC(=O)CCC=C)c1ccco1 + [H], 468.6
4-aminophenyl: C=CCCC(=O)OC(C=C)c1ccc(N)cc1, [CH]=CC(OC(=O)CCC=C)c1ccc(N)cc1 + [H], 469.7
cyanomethyl: C=CCCC(=O)OC(C=C)CC#N, [CH]=CC(CC#N)OC(=O)CCC=C + [H], 469.6
2-oxopropyl: C=CCCC(=O)OC(C=C)CC(C)=O, [CH]=CC(CC(C)=O)OC(=O)CCC=C + [H], 468.6
chloromethyl: C=CCCC(=O)OC(C=C)CCl, [CH]=CC(CCl)OC(=O)CCC=C + [H], 465.5
carbamoyl: C=CCCC(=O)OC(C=C)C(N)=O, [CH]=CC(OC(=O)CCC=C)C(N)=O + [H], 469.2

hydroxy: O=C(O)N1CCC(O)C1, O=C(O)N1CC[C](O)C1 + [H], 402.4
chloro: O=C(O)N1CCC(Cl)C1, O=C(O)N1CC[C](Cl)C1 + [H], 407.2
trifluoromethyl: O=C(O)N1CCC(C(F)(F)F)C1, O=C(O)N1CC[C](C(F)(F)F)C1 + [H], 417.4
cyclopropyl: O=C(O)N1CCC(C2CC2)C1, O=C(O)N1CC[C](C2CC2)C1 + [H], 401.4
formyl: O=CC1CCN(C(=O)O)C1, O=C[C]1CCN(C(=O)O)C1 + [H], 371.1
isopropyl: CC(C)C1CCN(C(=O)O)C1, CC(C)[C]1CCN(C(=O)O)C1 + [H], 409.8
carbamoyl: NC(=O)C1CCN(C(=O)O)C1, NC(=O)[C]1CCN(C(=O)O)C1 + [H], 385.3
acetyl: CC(=O)C1CCN(C(=O)O)C1, CC(=O)[C]1CCN(C(=O)O)C1 + [H], 372.6

acetamido: CC(=O)NCC(=O)CC(C)(C)C, [CH2]NC(C)=O + CC(C)(C)C[C]=O, 326.3
methoxy: COCC(=O)CC(C)(C)C, [CH2]OC + CC(C)(C)C[C]=O, 325.3
tert-butyl: CC(C)(C)CC(=O)CC(C)(C)C, [CH2]C(C)(C)C + CC(C)(C)C[C]=O, 344.5
fluoro: CC(C)(C)CC(=O)CF, CC(C)(C)C[C]=O + [CH2]F, 343.7
ethynyl: C#CCC(=O)CC(C)(C)C, C#C[CH2] + CC(C)(C)C[C]=O, 294.4
bromo: CC(C)(C)CC(=O)CBr, CC(C)(C)C[C]=O + [CH2]Br, 334.8
chloro: CC(C)(C)CC(=O)CCl, CC(C)(C)C[C]=O + [CH2]Cl, 328.5
carboxy: CC(C)(C)CC(=O)CC(=O)O, CC(C)(C)C[C]=O + [CH2]C(=O)O, 324.0